# Enthalpies of homolysis, calculated (gas phase, 298.15 K, some bonds left out, ±0.5 kcal/mol)

## S=C=NCCCl

bond: radicals formed, enthalpy of homolysis (kcal/mol)
C-N: [N]=C=S + [CH2]CCl, 72.4
C-C: [CH2]N=C=S + [CH2]Cl, 78.4
C-Cl: [CH2]CN=C=S + [Cl], 84.4
C-H: S=C=N[CH]CCl + [H], 89.3
C-H: S=C=NC[CH]Cl + [H], 98.2

## CSN1CCOC(OC(C)=O)C1

C-S: [CH3] + CC(=O)OC1CN([S])CCO1, 57.7
N-S: C[S] + CC(=O)OC1C[N]CCO1, 61.7
C-O: CSN1C[CH]OCC1 + CC([O])=O, 90.8
C-O: CSN1CCOC([O])C1 + C[C]=O, 97.2
C-C: CSN1CCOC(O[C]=O)C1 + [CH3], 93.8
C-H: [CH2]SN1CCOC(OC(C)=O)C1 + [H], 93.9
C-H: CSN1[CH]COC(OC(C)=O)C1 + [H], 94.0
C-H: CSN1C[CH]OC(OC(C)=O)C1 + [H], 98.2
C-H: CSN1CCO[C](OC(C)=O)C1 + [H], 99.0
C-H: [CH2]C(=O)OC1CN(SC)CCO1 + [H], 98.2
C-H: CSN1[CH]C(OC(C)=O)OCC1 + [H], 93.2

## C=CCC(C)N=O

C-C: [CH2]C=C + C[CH]N=O, 44.5
C-C: C=CC[CH]N=O + [CH3], 60.1
C-N: C=CC[CH]C + [N]=O, 40.4
C-H: [CH]=CCC(C)N=O + [H], 111.3
C-H: C=[C]CC(C)N=O + [H], 108.2
C-H: C=C[CH]C(C)N=O + [H], 84.5
C-H: [CH2]C(CC=C)N=O + [H], 100.0

## CC(=O)OCNC(=O)CS

C-C: [CH3] + O=[C]OCNC(=O)CS, 94.9
C-O: C[C]=O + [O]CNC(=O)CS, 100.6
C-O: CC([O])=O + [CH2]NC(=O)CS, 85.3
C-N: [CH2]OC(C)=O + [NH]C(=O)CS, 100.3
C-N: CC(=O)OC[NH] + O=[C]CS, 99.5
C-C: CC(=O)OCN[C]=O + [CH2]S, 82.0
C-S: [CH2]C(=O)NCOC(C)=O + [SH], 70.8
C-H: [CH2]C(=O)OCNC(=O)CS + [H], 99.3
C-H: CC(=O)O[CH]NC(=O)CS + [H], 98.2
N-H: CC(=O)OC[N]C(=O)CS + [H], 111.7
C-H: CC(=O)OCNC(=O)[CH]S + [H], 85.0
S-H: CC(=O)OCNC(=O)C[S] + [H], 87.0

## [SiH3]N1C=CCC1

N-Si: [SiH3] + C1=C[N]CC1, 78.3
Si-H: [SiH2]N1C=CCC1 + [H], 89.5
C-H: [SiH3]N1[C]=CCC1 + [H], 115.4
C-H: [SiH3]N1C=[C]CC1 + [H], 117.7
C-H: [SiH3]N1C=C[CH]C1 + [H], 80.3
C-H: [SiH3]N1[CH]CC=C1 + [H], 88.7

## CN(C)c1ccc2nc(C(C)(C)C)[nH]c2c1

C-N: [CH3] + C[N]c1ccc2nc(C(C)(C)C)[nH]c2c1, 67.1
C-N: C[N]C + CC(C)(C)c1nc2cc[c]cc2[nH]1, 93.6
C-C: CN(C)c1ccc2n[c][nH]c2c1 + C[C](C)C, 106.0
C-C: C[C](C)c1nc2ccc(N(C)C)cc2[nH]1 + [CH3], 74.7
C-H: [CH2]N(C)c1ccc2nc(C(C)(C)C)[nH]c2c1 + [H], 89.9
C-H: CN(C)c1[c]cc2nc(C(C)(C)C)[nH]c2c1 + [H], 111.4
C-H: CN(C)c1c[c]c2nc(C(C)(C)C)[nH]c2c1 + [H], 114.0
C-H: [CH2]C(C)(C)c1nc2ccc(N(C)C)cc2[nH]1 + [H], 101.7
N-H: CN(C)c1ccc2c(c1)[N]C(C(C)(C)C)=N2 + [H], 88.1
C-H: CN(C)c1[c]c2[nH]c(C(C)(C)C)nc2cc1 + [H], 112.5

## NC(C(=O)O)C(=O)OCBr

C-N: [NH2] + O=C(O)[CH]C(=O)OCBr, 80.0
C-C: N[CH]C(=O)OCBr + O=[C]O, 69.4
C-O: NC([C]=O)C(=O)OCBr + [OH], 110.9
C-C: N[CH]C(=O)O + O=[C]OCBr, 72.0
C-O: NC([C]=O)C(=O)O + [O]CBr, 96.4
C-O: NC(C([O])=O)C(=O)O + [CH2]Br, 88.0
C-Br: [CH2]OC(=O)C(N)C(=O)O + [Br], 68.3
N-H: [NH]C(C(=O)O)C(=O)OCBr + [H], 103.8
C-H: N[C](C(=O)O)C(=O)OCBr + [H], 79.1
O-H: NC(C([O])=O)C(=O)OCBr + [H], 112.4
C-H: NC(C(=O)O)C(=O)O[CH]Br + [H], 100.4

## O=C(OCCc1ccccc1)c1cccc(O)c1

C-O: O=[C]c1cccc(O)c1 + [O]CCc1ccccc1, 100.9
C-O: [O]C(=O)c1cccc(O)c1 + [CH2]Cc1ccccc1, 90.8
C-C: [CH2]OC(=O)c1cccc(O)c1 + [CH2]c1ccccc1, 77.9
C-C: [CH2]COC(=O)c1cccc(O)c1 + [c]1ccccc1, 104.3
C-C: O=[C]OCCc1ccccc1 + Oc1c[c]ccc1, 108.0
C-O: O=C(OCCc1ccccc1)c1c[c]ccc1 + [OH], 111.9
C-H: O=C(O[CH]Cc1ccccc1)c1cccc(O)c1 + [H], 98.2
C-H: O=C(OC[CH]c1ccccc1)c1cccc(O)c1 + [H], 90.3
C-H: O=C(OCCc1[c]cccc1)c1cccc(O)c1 + [H], 112.4
C-H: O=C(OCCc1c[c]ccc1)c1cccc(O)c1 + [H], 112.5
C-H: O=C(OCCc1cc[c]cc1)c1cccc(O)c1 + [H], 112.9
C-H: O=C(OCCc1ccccc1)c1[c]ccc(O)c1 + [H], 114.8
C-H: O=C(OCCc1ccccc1)c1c[c]cc(O)c1 + [H], 113.0
C-H: O=C(OCCc1ccccc1)c1cc[c]c(O)c1 + [H], 113.9
O-H: [O]c1cccc(C(=O)OCCc2ccccc2)c1 + [H], 89.0
C-H: O=C(OCCc1ccccc1)c1[c]c(O)ccc1 + [H], 114.7